Computed bonds broken and formed (gas phase, 298.15 K, bond dissociation enthalpies in kJ/mol, ±2 kJ/mol)

O=C(NCCl)C(CF)[N+](=O)[O-] + Cl → O=C(NCCl)C(CCl)[N+](=O)[O-] + F: ΔH -22 kJ/mol
  broken: C-F in O=C(NCCl)C(CF)[N+](=O)[O-] 466, Cl-H in Cl 431
  formed: C-Cl in O=C(NCCl)C(CCl)[N+](=O)[O-] 349, F-H in F 570

CC(C)(C)C1CCN(N)C1 + [H][H] → CC(C)C1CCN(N)C1 + C: ΔH -48 kJ/mol
  broken: C-C in CC(C)(C)C1CCN(N)C1 362, H-H in [H][H] 435
  formed: C-H in CC(C)C1CCN(N)C1 407, C-H in C 438